Enthalpies of homolysis, computed (gas phase, 298.15 K, some bonds left out, machine-learned potential, ±0.019 eV)

CONCC(=O)O

{"bond": "N-O", "radicals_formed": "C[O] + [NH]CC(=O)O", "enthalpy_of_homolysis_ev": 2.372}
{"bond": "C-N", "radicals_formed": "CO[NH] + [CH2]C(=O)O", "enthalpy_of_homolysis_ev": 2.785}
{"bond": "N-H", "radicals_formed": "CO[N]CC(=O)O + [H]", "enthalpy_of_homolysis_ev": 3.559}
{"bond": "C-H", "radicals_formed": "CON[CH]C(=O)O + [H]", "enthalpy_of_homolysis_ev": 3.658}
{"bond": "C-C", "radicals_formed": "[CH2]NOC + O=[C]O", "enthalpy_of_homolysis_ev": 3.790}
{"bond": "C-H", "radicals_formed": "[CH2]ONCC(=O)O + [H]", "enthalpy_of_homolysis_ev": 4.196}
{"bond": "C-O", "radicals_formed": "CONC[C]=O + [OH]", "enthalpy_of_homolysis_ev": 4.747}
{"bond": "O-H", "radicals_formed": "CONCC([O])=O + [H]", "enthalpy_of_homolysis_ev": 4.789}

CSNCC(=O)O

{"bond": "C-S", "radicals_formed": "[CH3] + O=C(O)CN[S]", "enthalpy_of_homolysis_ev": 2.581}
{"bond": "C-N", "radicals_formed": "CS[NH] + [CH2]C(=O)O", "enthalpy_of_homolysis_ev": 2.650}
{"bond": "N-S", "radicals_formed": "C[S] + [NH]CC(=O)O", "enthalpy_of_homolysis_ev": 2.782}
{"bond": "C-H", "radicals_formed": "CSN[CH]C(=O)O + [H]", "enthalpy_of_homolysis_ev": 3.519}
{"bond": "N-H", "radicals_formed": "CS[N]CC(=O)O + [H]", "enthalpy_of_homolysis_ev": 3.570}
{"bond": "C-C", "radicals_formed": "[CH2]NSC + O=[C]O", "enthalpy_of_homolysis_ev": 3.712}
{"bond": "C-H", "radicals_formed": "[CH2]SNCC(=O)O + [H]", "enthalpy_of_homolysis_ev": 4.092}
{"bond": "C-O", "radicals_formed": "CSNC[C]=O + [OH]", "enthalpy_of_homolysis_ev": 4.725}

Cc1ccc(NCC(=O)O)cc1

{"bond": "C-N", "radicals_formed": "Cc1ccc([NH])cc1 + [CH2]C(=O)O", "enthalpy_of_homolysis_ev": 2.951}
{"bond": "C-H", "radicals_formed": "Cc1ccc(N[CH]C(=O)O)cc1 + [H]", "enthalpy_of_homolysis_ev": 3.380}
{"bond": "C-C", "radicals_formed": "[CH2]Nc1ccc(C)cc1 + O=[C]O", "enthalpy_of_homolysis_ev": 3.631}
{"bond": "N-H", "radicals_formed": "Cc1ccc([N]CC(=O)O)cc1 + [H]", "enthalpy_of_homolysis_ev": 3.749}
{"bond": "C-H", "radicals_formed": "[CH2]c1ccc(NCC(=O)O)cc1 + [H]", "enthalpy_of_homolysis_ev": 3.831}
{"bond": "C-N", "radicals_formed": "Cc1cc[c]cc1 + [NH]CC(=O)O", "enthalpy_of_homolysis_ev": 4.358}
{"bond": "C-C", "radicals_formed": "[CH3] + O=C(O)CNc1cc[c]cc1", "enthalpy_of_homolysis_ev": 4.498}
{"bond": "C-O", "radicals_formed": "Cc1ccc(NC[C]=O)cc1 + [OH]", "enthalpy_of_homolysis_ev": 4.756}
{"bond": "C-H", "radicals_formed": "Cc1[c]cc(NCC(=O)O)cc1 + [H]", "enthalpy_of_homolysis_ev": 4.868}
{"bond": "C-H", "radicals_formed": "Cc1c[c]c(NCC(=O)O)cc1 + [H]", "enthalpy_of_homolysis_ev": 4.883}